**Calculated geometry (isolated molecules, Å, at the energy minimum)**

C1CO[C@H]2C[C@H]3CCC[C@]32C1, C10H16O

27
C10H16O
C 0.104 0.235 0.274
C -1.621 -1.330 1.216
H 3.424 0.120 -0.381
H 2.448 -0.633 -2.553
H 2.324 -1.236 -0.213
O 0.522 -0.171 -2.123
H 0.228 1.661 -1.290
C 2.373 -0.169 -0.438
H -2.188 1.485 -1.442
H 1.694 1.674 0.501
C -1.633 0.709 -0.923
H -3.066 0.279 1.606
C -1.251 0.950 0.584
H -2.329 -1.712 0.482
H 0.531 -1.589 1.339
C 1.918 0.049 -1.892
H -1.657 -2.008 2.067
C -1.989 0.106 1.604
H -2.133 -0.249 -1.053
H 2.157 1.077 -2.193
H -0.103 -1.887 -0.267
H -1.614 0.340 2.603
C 1.537 0.598 0.610
C -0.205 -1.247 0.609
H -1.180 2.009 0.828
C -0.131 0.627 -1.173
H 1.843 0.313 1.619

Rotational constants (GHz): 2.094, 0.974, 0.858

C1CO[C@H]2C[C@@H]3CCC[C@@]32C1, C10H16O

27
C10H16O
C 1.685 0.047 0.137
H 3.076 1.661 0.494
H 2.107 -0.465 1.008
C 0.190 -0.236 0.104
C -1.255 -2.186 -0.399
H -2.608 0.155 -0.150
H 1.279 1.627 2.280
H -2.212 -1.957 0.071
H 2.154 -0.402 -0.743
H -1.085 0.466 1.831
H 0.799 -2.288 0.235
C -0.727 0.779 0.842
C -1.711 0.743 -0.335
H 1.825 2.050 -0.687
C -0.657 -0.004 -1.192
C 1.146 2.148 1.322
H -0.192 0.619 -1.954
H -0.278 -1.825 1.544
H -0.308 -1.815 -2.309
O -0.208 2.095 0.914
H 1.372 3.201 1.471
C 2.020 1.528 0.252
H -2.005 -1.336 -2.284
C -1.092 -1.375 -1.689
C -0.093 -1.704 0.475
H -1.229 -3.261 -0.567
H -1.993 1.737 -0.672

Rotational constants (GHz): 2.172, 0.947, 0.823

C1CO[C@H]2CC[C@H](CN3CC3)CCC[C@@H]2C1, C14H25NO

41
C14H25NO
H 1.673 1.282 1.359
H -2.692 1.878 2.258
H 4.174 -1.085 -2.373
C 0.744 1.424 0.801
C -1.730 0.667 0.759
H -5.296 -0.478 -0.212
C -4.366 -0.433 0.352
H -5.022 0.953 1.856
H 5.866 0.243 -0.123
H 5.151 -1.442 -0.132
H -2.800 0.150 2.546
H 2.923 -1.774 -0.602
C -1.113 -1.029 -1.147
C 1.388 -0.324 -1.018
H -4.345 -1.278 1.053
O -3.325 -0.578 -0.594
H -1.128 -0.237 -1.898
H 0.619 -2.276 -1.361
C -0.380 0.655 1.494
H 0.360 -1.737 0.267
C 4.515 -0.207 -1.837
C 5.099 -0.422 -0.491
C 2.676 -0.738 -0.320
H -1.600 -1.888 -1.609
C -2.032 -0.634 0.003
H -0.522 1.106 2.480
H -1.744 1.481 0.026
H -0.079 -0.375 1.691
C -2.857 0.918 1.766
N 3.773 0.166 -0.637
C 0.324 -1.405 -0.773
H -4.339 1.700 0.411
H 1.774 1.765 -1.027
C -4.229 0.870 1.112
H 0.515 2.491 0.873
H -2.027 -1.450 0.745
C 0.980 1.108 -0.670
H 4.857 0.612 -2.452
H 1.593 -0.322 -2.095
H 2.533 -0.726 0.764
H 0.089 1.368 -1.244

Rotational constants (GHz): 1.459, 0.240, 0.220

C1CO[C@H]2CC[C@@H](CN3CC3)CCC[C@H]2C1, C14H25NO

41
C14H25NO
C -1.464 0.252 -1.246
H 1.661 -0.010 2.189
C -0.051 0.631 -1.705
C -0.560 0.559 3.600
H 0.863 1.492 0.033
H -0.101 1.542 1.775
H -2.533 0.480 2.044
C 0.982 -0.660 0.252
H 0.192 -1.334 -0.084
C 1.762 -0.340 -4.847
C -0.730 -0.846 4.163
H -1.535 -0.834 -1.129
H -1.639 1.951 0.087
H -1.402 1.196 3.875
H 0.361 1.356 -4.824
H -0.471 -0.353 -3.580
H 0.995 -0.996 -5.240
C -1.994 0.917 0.029
H -2.138 0.498 -2.070
H 0.337 1.005 4.041
H 2.118 1.856 -4.698
H 1.368 -1.326 4.119
H 1.979 0.740 -1.071
H -3.079 0.982 -0.076
C 0.351 -0.292 -2.849
H 0.516 -1.302 -2.463
C 1.382 1.072 -4.598
C 0.428 -1.705 3.696
H 1.911 -1.220 0.149
H -0.092 1.650 -2.106
C -1.723 0.202 1.365
C 0.747 -0.422 1.733
C 1.006 0.616 -0.598
C -0.402 0.535 2.074
H -0.762 -0.827 5.253
N 1.584 0.149 -3.486
H -1.665 -1.287 3.811
H 0.311 -2.744 3.998
H -1.809 -0.879 1.226
H 2.776 -0.586 -5.127
O 0.516 -1.715 2.283

Rotational constants (GHz): 1.268, 0.249, 0.226

C1CO[C@H]2CC[C@H]2C1, C7H12O

20
C7H12O
H -2.161 0.586 0.581
C 0.120 -0.465 1.856
H -2.217 -0.650 -0.663
C -0.449 0.582 -0.697
C 1.636 0.712 -1.191
C 0.833 0.929 0.097
H -1.767 -1.490 1.728
O 1.193 -0.098 1.005
H -0.269 0.421 2.376
H -0.559 -2.007 0.557
C -1.554 -0.148 0.044
C 0.458 -0.138 -1.725
H 0.542 -1.138 2.599
H -0.832 1.498 -1.151
H 0.193 -0.039 -2.775
H 0.876 1.900 0.599
H 0.588 -1.191 -1.483
H 1.747 1.639 -1.751
H 2.603 0.233 -1.064
C -0.983 -1.135 1.058

Rotational constants (GHz): 3.428, 2.141, 1.594

C1CO[C@H]2CC[C@H]3CC[C@]32C1, C10H16O

27
C10H16O
H -1.061 -0.562 2.226
C 1.471 0.419 0.855
C 0.179 -0.536 -0.977
H -2.878 -1.351 -1.600
O -1.037 -0.525 -1.687
C -0.404 1.501 0.506
H -1.562 -2.425 -1.094
C -2.188 -1.030 0.428
H 2.840 -0.698 -0.404
H 1.541 2.628 0.543
H -0.638 1.947 -0.459
C -1.951 -1.399 -1.033
C -0.874 -0.925 1.214
H 0.974 1.275 -1.816
C 0.024 0.010 0.435
H -2.850 -1.775 0.872
H 3.071 1.043 -0.508
H -1.239 1.685 1.180
C 1.311 0.265 -1.584
C 2.317 0.260 -0.421
H 0.944 2.147 2.136
H -2.707 -0.070 0.466
C 0.982 1.866 1.086
H -0.407 -1.912 1.297
H 1.708 -0.178 -2.495
H 0.520 -1.582 -0.886
H 1.913 -0.076 1.718

Rotational constants (GHz): 1.914, 1.083, 0.863